# Calculated geometry and vibrations (gas phase, Å, at the energy minimum)

## C#CCNC(=O)OCC(=O)OC, C7H9NO4

Frequencies (harmonic, cm-1): 15, 33, 50, 91, 95, 142, 144, 162, 227, 236, 310, 324, 342, 362, 431, 494, 573, 585, 646, 681, 705, 738, 790, 915, 936, 994, 1023, 1032, 1064, 1110, 1186, 1196, 1220, 1243, 1261, 1284, 1305, 1393, 1421, 1467, 1482, 1498, 1509, 1513, 1551, 1798, 1823, 2188, 3042, 3069, 3094, 3106, 3152, 3153, 3185, 3464, 3660
Zero-point energy: 421.8 kJ/mol
Entropy at 298.15 K (vibrations below 60 cm^-1 counted as 60): 480.2 J/(mol K)
Rotational constants (GHz): 3.084, 0.356, 0.347

21
C#CCNC(=O)OCC(=O)OC
C -4.099 -3.385 0.680
C -3.184 -2.795 0.168
C -2.059 -2.084 -0.436
N -1.764 -0.879 0.315
C -0.927 0.038 -0.216
O -0.501 0.027 -1.347
O -0.659 1.012 0.690
C 0.302 1.944 0.243
C 1.688 1.334 0.239
O 1.969 0.250 0.668
O 2.560 2.198 -0.294
C 3.911 1.723 -0.337
H -4.912 -3.905 1.122
H -1.191 -2.744 -0.482
H -2.300 -1.796 -1.458
H -1.907 -0.871 1.309
H 0.279 2.770 0.948
H 0.071 2.310 -0.755
H 4.483 2.515 -0.806
H 3.967 0.808 -0.920
H 4.274 1.530 0.669

## C=Cc1cc(C(=O)OC)ccn1, C9H9NO2

Frequencies (harmonic, cm-1): 39, 76, 115, 126, 157, 209, 212, 231, 304, 344, 430, 433, 494, 521, 605, 659, 695, 773, 793, 808, 876, 886, 936, 961, 995, 1005, 1015, 1026, 1051, 1129, 1140, 1186, 1214, 1238, 1268, 1323, 1330, 1332, 1405, 1462, 1481, 1496, 1508, 1510, 1608, 1644, 1683, 1787, 3069, 3152, 3159, 3174, 3176, 3185, 3208, 3230, 3260
Zero-point energy: 431.5 kJ/mol
Entropy at 298.15 K (vibrations below 60 cm^-1 counted as 60): 434.7 J/(mol K)
Rotational constants (GHz): 2.616, 0.492, 0.415

21
C=Cc1cc(C(=O)OC)ccn1
C 0.795 -4.231 -0.353
C -0.007 -3.167 -0.427
C 0.422 -1.795 -0.124
C -0.486 -0.743 -0.236
C -0.067 0.549 0.052
C -1.053 1.660 -0.069
O -2.203 1.509 -0.396
O -0.514 2.849 0.228
C -1.427 3.949 0.135
C 1.249 0.753 0.447
C 2.082 -0.359 0.532
N 1.696 -1.601 0.257
H 0.428 -5.219 -0.588
H 1.828 -4.118 -0.057
H -1.042 -3.283 -0.724
H -1.508 -0.918 -0.542
H -2.257 3.806 0.821
H -0.852 4.827 0.402
H -1.812 4.032 -0.878
H 1.615 1.740 0.682
H 3.113 -0.240 0.838

## C#C/C=C(\C)C=C, C7H8

Frequencies (harmonic, cm-1): 95, 141, 178, 203, 281, 371, 390, 462, 489, 599, 610, 654, 682, 827, 869, 927, 978, 1015, 1034, 1062, 1095, 1239, 1328, 1380, 1431, 1454, 1494, 1494, 1636, 1674, 2150, 3040, 3101, 3148, 3154, 3162, 3167, 3250, 3464
Zero-point energy: 321.4 kJ/mol
Entropy at 298.15 K (vibrations below 60 cm^-1 counted as 60): 357.7 J/(mol K)
Rotational constants (GHz): 8.344, 1.393, 1.203

15
C#C/C=C(\C)C=C
C -2.295 -1.670 -1.967
C -1.595 -1.403 -1.018
C -0.783 -1.124 0.114
C 0.058 -0.071 0.214
C 0.223 0.933 -0.882
C 0.833 0.084 1.440
C 1.701 1.076 1.676
H -2.908 -1.901 -2.802
H -0.858 -1.816 0.944
H -0.412 0.690 -1.729
H -0.032 1.932 -0.528
H 1.260 0.963 -1.219
H 0.677 -0.673 2.200
H 1.889 1.854 0.950
H 2.242 1.126 2.609

## CO[C@]1(OC(F)(F)F)C[C@@H](C(C)C)N1, C8H14F3NO2

Frequencies (harmonic, cm-1): 35, 49, 68, 75, 110, 134, 163, 192, 226, 244, 254, 275, 310, 326, 365, 384, 414, 439, 499, 513, 551, 568, 637, 691, 725, 775, 800, 862, 897, 932, 937, 966, 981, 998, 1028, 1054, 1087, 1137, 1157, 1184, 1189, 1192, 1207, 1218, 1227, 1232, 1262, 1269, 1304, 1311, 1341, 1362, 1399, 1406, 1418, 1426, 1479, 1484, 1495, 1500, 1502, 1512, 1520, 1520, 3018, 3026, 3028, 3033, 3037, 3098, 3098, 3103, 3111, 3114, 3118, 3160, 3168, 3557
Zero-point energy: 595.1 kJ/mol
Entropy at 298.15 K (vibrations below 60 cm^-1 counted as 60): 505.9 J/(mol K)
Rotational constants (GHz): 1.075, 0.441, 0.367

28
CO[C@]1(OC(F)(F)F)C[C@@H](C(C)C)N1
C -1.598 -2.405 -1.906
O -0.485 -2.071 -1.087
C -0.707 -1.022 -0.212
O -1.883 -1.292 0.576
C -1.744 -1.997 1.709
F -2.910 -2.575 1.981
F -1.427 -1.233 2.752
F -0.818 -2.954 1.622
C -0.741 0.378 -0.833
C 0.707 0.507 -0.309
C 1.073 1.750 0.473
C 1.090 2.961 -0.450
C 2.414 1.560 1.167
N 0.478 -0.702 0.525
H -2.384 -2.880 -1.322
H -1.226 -3.095 -2.656
H -2.003 -1.518 -2.398
H -1.439 1.041 -0.329
H -0.884 0.406 -1.908
H 1.440 0.333 -1.104
H 0.300 1.885 1.235
H 0.129 3.101 -0.947
H 1.316 3.869 0.106
H 1.854 2.843 -1.221
H 3.207 1.413 0.432
H 2.671 2.434 1.765
H 2.390 0.693 1.827
H 1.180 -1.429 0.511